# Computed enthalpies of isomers of C6H6F3N3O (isolated molecules, 298.15 K, machine-learned potential, ±0.01 eV)

| isomer | relative enthalpy (eV) |
| --- | --- |
| C/C=C/c1[nH]nnc1OC(F)(F)F | 0.000 |
| C/C=C\c1[nH]nnc1OC(F)(F)F | 0.063 |